## Enthalpies of isomers of C10H16S2, calculated (gas phase, 298.15 K, from a machine-learned potential, ±0.2 kcal/mol)

{"isomer": "C=C[C@@H](SC)S/C=C/C1CCC1", "enthalpy_above_the_lowest_of_these_kcal_per_mol": 0.0}
{"isomer": "C=C[C@@H](SC)S/C=C\\C1CCC1", "enthalpy_above_the_lowest_of_these_kcal_per_mol": 0.1}